**Enthalpies of homolysis (calculated, gas phase, 298.15 K, ±2 kJ/mol)**

C=C(C)C(O)C(=O)CC

| bond | radicals formed | enthalpy of homolysis (kJ/mol) |
| --- | --- | --- |
| C-C | C=[C]C(O)C(=O)CC + [CH3] | 425 |
| C-C | C=[C]C + CCC(=O)[CH]O | 340 |
| C-O | C=C(C)[CH]C(=O)CC + [OH] | 340 |
| C-C | C=C(C)[CH]O + CC[C]=O | 287 |
| C-C | C=C(C)C(O)[C]=O + [CH2]C | 366 |
| C-C | [CH2]C(=O)C(O)C(=C)C + [CH3] | 353 |
| C-H | [CH]=C(C)C(O)C(=O)CC + [H] | 469 |
| C-H | [CH2]C(=C)C(O)C(=O)CC + [H] | 374 |
| C-H | C=C(C)[C](O)C(=O)CC + [H] | 320 |
| O-H | C=C(C)C([O])C(=O)CC + [H] | 448 |
| C-H | C=C(C)C(O)C(=O)[CH]C + [H] | 380 |
| C-H | [CH2]CC(=O)C(O)C(=C)C + [H] | 426 |

C=C(C)C(O)C(=O)CO

| bond | radicals formed | enthalpy of homolysis (kJ/mol) |
| --- | --- | --- |
| C-C | C=[C]C(O)C(=O)CO + [CH3] | 427 |
| C-C | C=[C]C + O=C([CH]O)CO | 338 |
| C-O | C=C(C)[CH]C(=O)CO + [OH] | 327 |
| C-C | C=C(C)[CH]O + O=[C]CO | 294 |
| C-C | C=C(C)C(O)[C]=O + [CH2]O | 355 |
| C-O | [CH2]C(=O)C(O)C(=C)C + [OH] | 371 |
| C-H | [CH]=C(C)C(O)C(=O)CO + [H] | 470 |
| C-H | [CH2]C(=C)C(O)C(=O)CO + [H] | 374 |
| C-H | C=C(C)[C](O)C(=O)CO + [H] | 310 |
| O-H | C=C(C)C([O])C(=O)CO + [H] | 454 |
| C-H | C=C(C)C(O)C(=O)[CH]O + [H] | 336 |
| O-H | C=C(C)C(O)C(=O)C[O] + [H] | 454 |

C=C(C)C(O)C(C)=O

| bond | radicals formed | enthalpy of homolysis (kJ/mol) |
| --- | --- | --- |
| C-C | C=[C]C(O)C(C)=O + [CH3] | 425 |
| C-C | C=[C]C + CC(=O)[CH]O | 338 |
| C-O | C=C(C)[CH]C(C)=O + [OH] | 341 |
| C-C | C=C(C)[CH]O + C[C]=O | 287 |
| C-C | C=C(C)C(O)[C]=O + [CH3] | 370 |
| C-H | [CH]=C(C)C(O)C(C)=O + [H] | 470 |
| C-H | [CH2]C(=C)C(O)C(C)=O + [H] | 374 |
| C-H | C=C(C)[C](O)C(C)=O + [H] | 314 |
| O-H | C=C(C)C([O])C(C)=O + [H] | 450 |
| C-H | [CH2]C(=O)C(O)C(=C)C + [H] | 403 |